Computed isomers (gas phase, 298.15 K)

C7H9NO3 (±0.2 kcal/mol):

isomer: relative enthalpy (kcal/mol)
C[C@H]1C(=O)NC(=O)[C@@H]1[C@H]1CO1: 0.0
C[C@H]1C(=O)NC(=O)[C@@H]1[C@@H]1CO1: 0.4
C[C@H]1C(=O)NC(=O)[C@H]1[C@H]1CO1: 1.2
C[C@H]1C(=O)NC(=O)[C@H]1[C@@H]1CO1: 1.7

C20H34N2O (±1 kcal/mol):

CO[C@]1(C(C)(C)C)Cc2cc(C(C)(C)C)cc(N(C)C)c2CN1: 0.0
CC(C)[C@H]1C[C@@]2(N(C)c3cnoc3)C[C@H](C)C[C@@]2(C(C)(C)C)C1: 36.0

C6H5F3N2 (±0.2 kcal/mol):

N#CC/N=C/C=C/C(F)(F)F: 0.0
N#CC/N=C/C=C\C(F)(F)F: 2.1
N#CC/N=C\C=C\C(F)(F)F: 3.4
N#CC/N=C\C=C/C(F)(F)F: 6.3

C9H14O2 (±0.5 kcal/mol):

C=C[C@H]1CCC[C@@H](C(=O)O)C1: 0.0
CC(=O)[C@H]1CCC[C@H](C=O)C1: 7.1
C=C[C@H]1CC[C@H](OC(C)=O)C1: 10.5
C=C[C@H]1CCC[C@@H]1C(=O)OC: 15.1

C12H18 (±0.5 kcal/mol):

CCC(C)(C)c1ccc(C)cc1: 0.0
CCC(C)(C)Cc1ccccc1: 1.0
CCCC(C)(C)c1ccccc1: 2.4
CCCC[C@H](C)c1ccccc1: 2.7
CC[C@H](C)CCc1ccccc1: 3.2
C=C(/C=C/C1CCC1)C1CCC1: 65.6

C12H24BN5O2Si (±0.3 kcal/mol):

CC(C)[Si](C)(C)[C@H]1Cc2ncnnc2[C@H](N(N)B(O)O)C1: 0.0
CC(C)[Si](C)(C)[C@H]1Cc2ncnnc2[C@@H](N(N)B(O)O)C1: 0.9

C13H21F3NO4P (±0.3 kcal/mol):

C[C@H]1CCN(C(=O)CC=O)[C@H](P(C)C)[C@@]1(CO)OC(F)(F)F: 0.0
C[C@H]1CCN(C(=O)CC=O)[C@H](P(C)C)[C@]1(CO)OC(F)(F)F: 0.1
C[C@H]1CCN(C(=O)CC=O)[C@@H](P(C)C)[C@@]1(CO)OC(F)(F)F: 2.2
C[C@H]1CCN(C(=O)CC=O)[C@@H](P(C)C)[C@]1(CO)OC(F)(F)F: 4.1

C7H10ClOP (±0.5 kcal/mol):

CP(C)c1ccc(CCl)o1: 0.0
C=C/C=C(/C(=O)Cl)P(C)C: 5.8